Enthalpies of homolysis of NC(=O)CC(=O)CC=O, calculated (gas phase, 298.15 K, machine-learned potential, ±0.02 eV)

bond: radicals formed | enthalpy of homolysis (eV)
N-H: [NH]C(=O)CC(=O)CC=O + [H] (hydrogen atom) | 4.909
C-N: [NH2] (amino radical) + O=[C]CC(=O)CC=O | 4.335
C-H: NC(=O)[CH]C(=O)CC=O + [H] (hydrogen atom) | 3.960
C-H: NC(=O)CC(=O)[CH]C=O + [H] (hydrogen atom) | 3.937
C-H: NC(=O)CC(=O)C[C]=O + [H] (hydrogen atom) | 3.875
C-C: N[C]=O + [CH2]C(=O)CC=O | 3.538
C-C: [CH2]C(N)=O + O=[C]CC=O | 3.536
C-C: NC(=O)C[C]=O + [CH2]C=O | 3.304
C-C: [CH2]C(=O)CC(N)=O + [CH]=O (formyl radical) | 3.268